**Electron affinities of radicals, computed (isolated molecules, 298.15 K, ±0.5 kcal/mol)**

{"radical": "CCNC(=O)[C](C)N(C)C", "anion": "CCNC(=O)[C-](C)N(C)C", "electron_affinity_kcal_per_mol": 26.1}
{"radical": "[CH2]C(=O)OCCC(CCC)C(C)(C)C", "anion": "[CH2-]C(=O)OCCC(CCC)C(C)(C)C", "electron_affinity_kcal_per_mol": 43.5}
{"radical": "C[Si](C)(C)[C]1NC(=O)NC1=O", "anion": "C[Si](C)(C)[c-]1[nH]c(=O)[nH]c1=O", "electron_affinity_kcal_per_mol": 44.4}
{"radical": "[CH2]C(=O)N1CCOC(C(F)(F)F)C1", "anion": "[CH2-]C(=O)N1CCOC(C(F)(F)F)C1", "electron_affinity_kcal_per_mol": 47.2}
{"radical": "C=CCN=CCC[O]", "anion": "C=CCN=CCC[O-]", "electron_affinity_kcal_per_mol": 49.2}
{"radical": "[NH]c1ccc2cccc(C(N)=O)c2c1", "anion": "[NH-]c1ccc2cccc(C(N)=O)c2c1", "electron_affinity_kcal_per_mol": 50.3}
{"radical": "CC[N]C(=O)C(C)N(C)C", "anion": "CC[N-]C(=O)C(C)N(C)C", "electron_affinity_kcal_per_mol": 64.8}
{"radical": "C[Si](C)(C)C1[N]C(=O)NC1=O", "anion": "C[Si](C)(C)C1[N-]C(=O)NC1=O", "electron_affinity_kcal_per_mol": 68.9}
{"radical": "[NH]C(=O)c1cccc2ccc(N)cc12", "anion": "[NH-]C(=O)c1cccc2ccc(N)cc12", "electron_affinity_kcal_per_mol": 69.6}
{"radical": "[C]#Cc1ccc(C2CC2)nc1", "anion": "[C-]#Cc1ccc(C2CC2)nc1", "electron_affinity_kcal_per_mol": 75.8}
{"radical": "[O]C(=O)C=CCl", "anion": "O=C([O-])C=CCl", "electron_affinity_kcal_per_mol": 87.3}
{"radical": "[O]C(=O)c1cccnc1Cl", "anion": "O=C([O-])c1cccnc1Cl", "electron_affinity_kcal_per_mol": 89.0}
{"radical": "C[Si](C)(C)C1NC(=O)[N]C1=O", "anion": "C[Si](C)(C)C1NC(=O)[N-]C1=O", "electron_affinity_kcal_per_mol": 92.0}